Distorted molecules: calculated positions (bohr) and forces (hartree/bohr, ±0.00018); atoms in the order of the SMILES, hydrogens last

**NCc1ccc(Cl)cc1**

Energy above the relaxed shape: 0.2516 hartree

atom x y z Fx Fy Fz
N1 1.544 -3.130 -3.964 0.0073 0.0853 0.0709
C2 -0.691 -1.531 -3.211 0.0060 0.0056 -0.0121
C3 0.025 -0.152 -0.732 -0.0553 -0.0601 -0.0287
C4 -1.415 1.803 -0.051 -0.0511 0.1904 -0.0892
C5 -1.246 3.729 1.842 0.0455 -0.1227 0.0891
C6 -0.081 2.311 4.068 -0.0148 -0.1403 -0.2549
Cl7 0.405 3.121 6.617 0.0375 0.1153 0.2623
C8 0.959 -0.527 3.791 -0.0317 0.0268 -0.0477
C9 0.663 -1.571 1.302 0.0727 -0.0133 0.1008
H10 3.128 -1.913 -4.142 -0.0297 -0.0322 -0.0126
H11 0.986 -4.189 -5.281 -0.0018 -0.0380 -0.0632
H12 -2.426 -2.843 -3.185 0.0270 0.0184 0.0129
H13 -1.337 0.084 -4.490 0.0157 -0.0223 0.0040
H14 -2.336 3.306 -1.990 0.0192 -0.0582 0.0449
H15 -2.207 5.363 2.578 -0.0089 0.0070 -0.0231
H16 1.912 -1.932 5.297 -0.0285 0.0500 -0.0269
H17 1.689 -3.333 1.424 -0.0090 -0.0116 -0.0265

**COC(=O)[C@@H]1CC[C@@H](OC)C1=O**

Energy above the relaxed shape: 0.1392 hartree

atom x y z Fx Fy Fz
C1 -6.854 1.957 -2.264 -0.0200 0.0500 -0.0455
O2 -5.110 1.052 -0.558 0.0156 0.0018 0.0109
C3 -2.875 2.103 -0.791 0.0870 -0.0096 0.0259
O4 -2.021 3.664 -2.248 -0.0373 -0.0032 -0.0012
C5 -0.883 0.751 1.011 -0.0549 0.0176 -0.0066
C6 1.276 2.303 1.933 -0.0405 0.0605 0.0794
C7 3.226 1.880 0.179 0.0524 -0.1014 0.0268
C8 2.992 -1.106 -0.076 0.0706 0.0379 -0.1459
O9 4.143 -2.301 1.733 0.0189 -0.0350 0.0828
C10 4.197 -4.963 1.767 0.0888 0.0200 -0.0908
C11 0.352 -1.365 -0.543 -0.0260 0.0488 0.1004
O12 -0.807 -3.144 -1.030 -0.0477 -0.0932 -0.0543
H13 -6.897 4.208 -2.197 -0.0104 -0.0487 0.0060
H14 -8.623 0.931 -1.846 0.0078 0.0153 -0.0065
H15 -6.168 1.655 -4.258 -0.0106 -0.0054 0.0192
H16 -2.018 0.120 2.595 0.0004 -0.0180 -0.0019
H17 1.947 1.970 4.100 -0.0224 0.0031 -0.0541
H18 0.596 4.261 1.736 0.0076 0.0011 0.0136
H19 5.067 2.225 0.781 0.0314 0.0157 0.0058
H20 2.840 2.441 -1.562 -0.0148 0.0385 -0.0763
H21 3.832 -1.813 -2.138 -0.0060 0.0161 0.0389
H22 2.594 -5.827 1.231 -0.0657 -0.0260 -0.0034
H23 5.563 -5.623 -0.155 -0.0302 0.0176 0.0503
H24 5.164 -5.676 3.335 0.0061 -0.0032 0.0266

**C=C[C@@H]1C(=O)NC(=O)[C@@H]1P(C)C**

Energy above the relaxed shape: 0.0193 hartree

atom x y z Fx Fy Fz
C1 5.778 -0.536 -3.006 0.0338 -0.0025 -0.0243
C2 4.074 0.016 -1.275 -0.0318 0.0036 0.0051
C3 1.519 1.263 -1.920 0.0503 -0.0079 -0.0286
C4 1.233 3.703 -0.499 -0.0433 -0.0053 -0.0128
O5 2.728 5.283 -0.022 0.0382 0.0233 0.0106
N6 -1.325 3.969 -0.061 -0.0420 0.0034 0.0128
C7 -2.791 1.800 -0.667 0.0272 0.0127 -0.0005
O8 -5.056 1.692 -0.488 0.0022 -0.0025 -0.0007
C9 -0.831 -0.225 -1.493 -0.0318 0.0147 0.0475
P10 -0.616 -2.733 1.025 0.0052 0.0014 0.0046
C11 -3.872 -3.945 0.969 0.0048 0.0316 0.0524
C12 -0.627 -0.810 4.003 -0.0285 -0.0114 -0.0228
H13 5.551 -0.035 -5.059 -0.0008 -0.0059 0.0251
H14 7.650 -1.382 -2.495 -0.0225 0.0074 -0.0047
H15 4.317 -0.483 0.713 0.0039 0.0019 -0.0062
H16 1.605 1.787 -3.991 0.0005 -0.0013 0.0207
H17 -2.208 5.574 0.711 0.0192 -0.0258 -0.0124
H18 -1.615 -1.187 -3.026 -0.0057 -0.0150 -0.0301
H19 -3.998 -5.254 2.578 -0.0011 0.0022 -0.0054
H20 -4.216 -4.917 -0.671 -0.0076 -0.0244 -0.0410
H21 -5.288 -2.435 1.224 0.0058 -0.0067 -0.0020
H22 -0.675 -2.124 5.547 0.0023 -0.0060 0.0086
H23 1.013 0.331 4.104 0.0167 0.0117 0.0024
H24 -2.346 0.346 4.085 0.0047 0.0005 0.0017

**CC(=O)COC(=O)OCNC(C)=O**

Energy above the relaxed shape: 0.0372 hartree

atom x y z Fx Fy Fz
C1 6.244 0.228 -3.383 -0.0002 -0.0005 0.0004
C2 4.367 -0.088 -1.274 0.0000 0.0006 -0.0001
O3 2.983 1.579 -0.565 0.0002 -0.0001 0.0000
C4 4.297 -2.703 -0.085 -0.0003 -0.0002 -0.0006
O5 2.392 -2.902 1.777 0.0000 -0.0001 0.0011
C6 0.055 -2.780 0.833 0.0011 -0.0001 -0.0043
O7 -0.464 -2.852 -1.387 0.0012 0.0004 0.0016
O8 -1.568 -2.593 2.728 -0.0081 -0.0015 -0.0044
C9 -4.137 -2.141 1.897 -0.0165 -0.0535 -0.0447
N10 -4.394 0.235 0.691 0.0011 -0.0070 -0.0038
C11 -4.665 2.406 2.109 -0.0005 0.0004 0.0008
C12 -4.232 4.811 0.652 -0.0002 0.0001 0.0001
O13 -5.209 2.347 4.333 -0.0001 0.0000 0.0005
H14 5.520 -0.737 -5.054 0.0001 0.0000 -0.0001
H15 6.490 2.219 -3.802 0.0000 0.0002 0.0000
H16 8.053 -0.632 -2.903 -0.0001 0.0001 -0.0001
H17 4.046 -4.117 -1.563 0.0000 0.0001 0.0000
H18 6.074 -3.055 0.886 0.0003 -0.0002 0.0003
H19 -5.232 -2.147 3.626 -0.0011 -0.0038 -0.0027
H20 -4.847 -4.104 0.240 0.0232 0.0658 0.0557
H21 -3.627 0.387 -1.043 -0.0001 0.0000 0.0003
H22 -5.207 4.770 -1.159 0.0000 0.0000 -0.0001
H23 -4.893 6.398 1.769 0.0000 -0.0004 -0.0001
H24 -2.214 5.021 0.294 0.0001 -0.0001 0.0000

**N/C=C\C=C\CC(=O)O**

Energy above the relaxed shape: 0.0395 hartree

atom x y z Fx Fy Fz
N1 4.066 0.397 2.240 0.0473 0.0017 0.0324
C2 2.598 0.197 4.338 0.0054 -0.0185 0.0428
C3 0.147 -0.410 4.465 -0.0331 0.0090 -0.0304
C4 -1.578 -0.412 2.237 0.0551 -0.0233 -0.0494
C5 -0.820 -1.162 -0.181 0.0028 0.0195 0.0483
C6 -2.301 -0.749 -2.548 -0.0542 -0.1105 0.0663
C7 -1.107 0.587 -4.449 0.0734 0.0879 -0.0772
O8 0.993 1.695 -4.339 -0.0543 -0.0376 0.0020
O9 -2.557 0.860 -6.595 -0.0134 -0.0301 0.0414
H10 3.276 1.012 0.719 -0.0233 0.0127 -0.0398
H11 5.691 1.353 2.630 -0.0074 -0.0058 -0.0065
H12 3.635 0.198 6.193 -0.0086 0.0043 -0.0234
H13 -0.816 -0.434 6.225 0.0014 -0.0028 0.0156
H14 -3.394 0.358 2.333 -0.0270 0.0123 0.0103
H15 1.026 -2.044 -0.364 -0.0030 0.0015 -0.0026
H16 -2.826 -2.904 -3.179 0.0126 0.0512 0.0005
H17 -4.182 -0.070 -2.007 0.0039 0.0079 -0.0095
H18 -1.646 1.814 -7.756 0.0225 0.0206 -0.0208

**C[C@@H](N=[N+]=[N-])c1ccccc1**

Energy above the relaxed shape: 0.0120 hartree

atom x y z Fx Fy Fz
C1 2.263 2.859 -3.165 0.0112 -0.0186 -0.0028
C2 2.463 1.599 -0.653 0.0147 -0.0451 0.0203
N3 2.675 3.565 1.319 -0.0005 0.0013 -0.0018
N4 2.850 2.725 3.480 0.0082 -0.0055 0.0523
N5 3.065 2.243 5.611 -0.0065 0.0088 -0.0505
C6 0.251 -0.205 -0.066 -0.0187 0.0006 0.0040
C7 0.547 -2.888 -0.013 -0.0063 0.0455 -0.0096
C8 -1.529 -4.393 0.407 -0.0301 0.0078 0.0095
C9 -3.984 -3.358 0.889 0.0323 -0.0056 -0.0060
C10 -4.243 -0.731 0.850 0.0001 -0.0165 0.0055
C11 -2.203 0.839 0.446 0.0358 -0.0078 -0.0119
H12 2.151 1.412 -4.627 0.0021 0.0015 -0.0002
H13 0.548 3.869 -3.189 -0.0176 0.0198 -0.0047
H14 3.914 4.021 -3.456 0.0002 0.0071 -0.0039
H15 4.243 0.370 -0.571 -0.0196 0.0170 -0.0022
H16 2.356 -3.663 -0.497 0.0059 -0.0050 0.0022
H17 -1.242 -6.384 0.408 -0.0025 -0.0130 0.0007
H18 -5.547 -4.623 1.320 0.0031 0.0055 -0.0031
H19 -6.043 0.081 1.221 -0.0124 0.0056 0.0021
H20 -2.439 2.879 0.465 0.0006 -0.0034 0.0001